Geometry (calculated, gas phase, Å, at the energy minimum)

C#C[C@@H]1C[C@H](CN)[C@@H](C)[C@H]2CCN[C@H]2CN1, C13H23N3

39
C#C[C@@H]1C[C@H](CN)[C@@H](C)[C@H]2CCN[C@H]2CN1 C13H23N3
C -0.9952 -4.3868 0.0770
C -0.8917 -3.2821 0.5493
C -0.7537 -1.9577 1.1684
C -1.7358 -0.9266 0.5773
C -1.3728 -0.2059 -0.7323
C -0.8980 -1.1451 -1.8471
N -1.8909 -2.0926 -2.3440
C -0.5058 1.0788 -0.6444
C -1.0976 2.0959 0.3319
C 1.0287 0.9277 -0.5632
C 1.7233 2.2560 -0.9728
C 2.5136 2.7193 0.2608
N 1.9067 1.9627 1.3569
C 1.6917 0.6340 0.7931
C 0.9432 -0.2857 1.7318
N 0.6342 -1.5333 1.0392
H -1.0865 -5.3517 -0.3571
H -1.0457 -2.0847 2.2226
H -2.6795 -1.4556 0.4305
H -1.9436 -0.1754 1.3400
H -2.3382 0.1876 -1.0795
H -0.5743 -0.5314 -2.6919
H -0.0293 -1.7128 -1.5169
H -2.7517 -1.6143 -2.5770
H -2.1070 -2.7794 -1.6346
H -0.6463 1.5168 -1.6411
H -0.6211 3.0688 0.2235
H -0.9752 1.8111 1.3736
H -2.1641 2.2193 0.1341
H 1.3083 0.1365 -1.2566
H 2.3834 2.1138 -1.8265
H 0.9814 2.9992 -1.2601
H 2.4329 3.7904 0.4394
H 3.5757 2.4729 0.1365
H 2.5187 1.9297 2.1625
H 2.6545 0.1453 0.5600
H 1.5405 -0.4621 2.6324
H 0.0259 0.1979 2.0621
H 1.2415 -2.2806 1.3423

Rotational constants (GHz): 0.931, 0.383, 0.329

COc1ccc(OCc2cccn2C#N)[nH]1, C11H11N3O2

27
COc1ccc(OCc2cccn2C#N)[nH]1 C11H11N3O2
C -2.4842 4.7264 -0.2716
O -1.8981 3.7557 0.5773
C -1.3178 2.7425 -0.0975
C -1.1647 2.4495 -1.4218
C -0.4446 1.1991 -1.4870
C -0.2103 0.8189 -0.1980
O 0.4143 -0.2396 0.3717
C 0.8730 -1.1882 -0.5830
C 1.5015 -2.3134 0.1424
C 2.8042 -2.6952 0.2751
C 2.8500 -3.8520 1.1123
C 1.5727 -4.1517 1.4772
N 0.7379 -3.2137 0.8838
C -0.5992 -3.1886 0.9959
N -1.7549 -3.1776 1.0825
N -0.7338 1.7554 0.6529
H -2.9154 5.4805 0.3771
H -1.7285 5.1780 -0.9162
H -3.2629 4.2757 -0.8885
H -1.5104 3.0332 -2.2548
H -0.1525 0.6759 -2.3790
H 0.0240 -1.5239 -1.1871
H 1.6107 -0.7299 -1.2448
H 3.6414 -2.1934 -0.1779
H 3.7279 -4.3957 1.4114
H 1.1585 -4.9279 2.0939
H -0.7386 1.6997 1.6537

Rotational constants (GHz): 1.497, 0.222, 0.208

CC(=O)c1ccnc(CO)n1, C7H8N2O2

19
CC(=O)c1ccnc(CO)n1 C7H8N2O2
C 0.0275 -0.0543 2.9876
C -0.3425 1.0590 2.0557
O -0.7001 2.1532 2.4339
C -0.2594 0.7869 0.5733
C -0.5929 1.7863 -0.3361
C -0.4905 1.4581 -1.6743
N -0.0920 0.2469 -2.0795
C 0.2046 -0.6343 -1.1290
C 0.6569 -1.9965 -1.5789
O 0.6958 -2.1188 -2.9748
N 0.1394 -0.4236 0.1892
H 1.0497 -0.3756 2.7948
H -0.0805 0.2901 4.0105
H -0.6071 -0.9195 2.8030
H -0.9116 2.7571 0.0080
H -0.7289 2.1712 -2.4516
H -0.0229 -2.7370 -1.1498
H 1.6461 -2.1809 -1.1528
H 0.4084 -1.2683 -3.3292

Rotational constants (GHz): 2.457, 0.691, 0.543

CS(=O)(=O)[C@@H]1CC[C@@H]1CC#N, C7H11NO2S

22
CS(=O)(=O)[C@@H]1CC[C@@H]1CC#N C7H11NO2S
C -0.7929 -1.1536 -2.1195
S -1.4458 -0.6058 -0.5747
O -2.4458 -1.5503 -0.1701
O -1.7952 0.7851 -0.6947
C -0.0991 -0.7578 0.5797
C -0.6144 -0.4120 2.0022
C 0.0523 0.9743 1.8823
C 0.9020 0.4280 0.7185
C 1.2291 1.3754 -0.4278
C 2.0470 0.7259 -1.4514
N 2.6714 0.1608 -2.2441
H -1.6131 -1.0505 -2.8268
H 0.0489 -0.5371 -2.4201
H -0.5030 -2.1963 -2.0282
H 0.3200 -1.7510 0.4268
H -1.6914 -0.4460 2.1413
H -0.1356 -1.0479 2.7426
H 0.5921 1.3516 2.7466
H -0.6576 1.7203 1.5316
H 1.8303 0.0052 1.1049
H 0.3160 1.7544 -0.8849
H 1.7848 2.2273 -0.0341

Rotational constants (GHz): 1.334, 0.902, 0.650

O=C(NC(F)F)[C@@H]1CO[C@@H]2CCCC[C@H]21, C10H15F2NO2

30
O=C(NC(F)F)[C@@H]1CO[C@@H]2CCCC[C@H]21 C10H15F2NO2
O -0.8811 -2.7089 -0.9540
C -1.2995 -1.7887 -0.2852
N -1.9490 -1.9879 0.9130
C -2.1240 -3.2683 1.4636
F -1.4413 -3.3845 2.6316
F -3.4267 -3.4644 1.7807
C -1.1111 -0.3365 -0.6477
C -1.0808 -0.0797 -2.1707
O 0.0658 0.7325 -2.4430
C 0.4617 1.3007 -1.2108
C 1.8776 1.8154 -1.1924
C 2.1759 2.3050 0.2297
C 1.9124 1.2332 1.2912
C 0.4936 0.6593 1.2055
C 0.2677 0.1765 -0.2130
H -2.2586 -1.1991 1.4540
H -1.7877 -4.0257 0.7651
H -1.8855 0.2690 -0.1705
H -0.9769 -1.0098 -2.7232
H -1.9852 0.4406 -2.4914
H -0.2216 2.1260 -0.9473
H 2.0097 2.6200 -1.9153
H 2.5529 1.0026 -1.4693
H 1.5512 3.1777 0.4414
H 3.2112 2.6396 0.2959
H 2.0901 1.6471 2.2844
H 2.6254 0.4152 1.1577
H 0.3678 -0.1479 1.9294
H -0.2382 1.4368 1.4490
H 1.0044 -0.5958 -0.4585

Rotational constants (GHz): 1.107, 0.318, 0.266